# Geometry, calculated (isolated molecules, Å, at the energy minimum)

## O=[N+]([O-])CCC[N+](=O)[O-], C3H6N2O4

15
O=[N+]([O-])CCC[N+](=O)[O-] C3H6N2O4
O -1.687 -0.427 2.017
N -1.393 -1.138 1.070
O -2.186 -1.696 0.326
C 0.065 -1.306 0.779
C 0.661 0.024 0.363
C -0.015 0.571 -0.883
N 0.690 1.813 -1.320
O 0.065 2.860 -1.296
O 1.856 1.688 -1.663
H 0.515 -1.664 1.700
H 0.130 -2.057 -0.001
H 1.720 -0.128 0.157
H 0.568 0.736 1.182
H -1.050 0.851 -0.714
H 0.061 -0.126 -1.715

Rotational constants (GHz): 3.685, 0.786, 0.744

## COC(=O)c1ccc2nc(C3CC3)[nH]c2c1, C12H12N2O2

28
COC(=O)c1ccc2nc(C3CC3)[nH]c2c1 C12H12N2O2
C 1.670 -3.961 -3.823
O 1.686 -2.952 -2.810
C 0.469 -2.515 -2.446
O -0.552 -2.938 -2.933
C 0.527 -1.470 -1.396
C 1.750 -1.020 -0.863
C 1.791 -0.041 0.116
C 0.581 0.490 0.564
N 0.339 1.463 1.516
C -0.965 1.587 1.550
C -1.703 2.519 2.408
C -1.104 2.876 3.746
C -1.102 3.885 2.647
N -1.605 0.751 0.675
C -0.630 0.025 0.020
C -0.689 -0.952 -0.959
H 1.183 -3.589 -4.721
H 2.710 -4.193 -4.019
H 1.139 -4.842 -3.471
H 2.666 -1.453 -1.232
H 2.728 0.306 0.527
H -2.780 2.456 2.344
H -1.788 3.013 4.569
H -0.166 2.396 3.976
H -0.162 4.071 2.152
H -1.784 4.718 2.709
H -2.596 0.686 0.541
H -1.612 -1.317 -1.386

Rotational constants (GHz): 2.256, 0.218, 0.202

## CCNC(=O)OCS, C4H9NO2S

17
CCNC(=O)OCS C4H9NO2S
C -1.331 -2.127 0.034
C -1.450 -1.000 -0.977
N -0.218 -0.250 -1.140
C 0.146 0.674 -0.227
O -0.540 1.068 0.690
O 1.396 1.134 -0.491
C 1.874 2.083 0.456
S 2.429 1.357 2.008
H -0.567 -2.843 -0.269
H -2.278 -2.656 0.128
H -1.063 -1.726 1.010
H -1.731 -1.383 -1.957
H -2.217 -0.295 -0.664
H 0.498 -0.587 -1.756
H 2.744 2.537 -0.006
H 1.109 2.825 0.652
H 1.200 1.188 2.509

Rotational constants (GHz): 3.619, 0.844, 0.774

## CC(C)/C=C/C=N/S(C)(=O)=O, C7H13NO2S

24
CC(C)/C=C/C=N/S(C)(=O)=O C7H13NO2S
C 1.965 -2.804 1.348
C 0.851 -2.542 0.332
C -0.493 -3.020 0.858
C 0.864 -1.094 -0.051
C -0.147 -0.224 0.086
C 0.020 1.162 -0.300
N -0.939 2.003 -0.159
S -0.580 3.581 -0.589
C -1.922 3.902 -1.678
O 0.643 3.657 -1.335
O -0.739 4.376 0.585
H 1.767 -2.262 2.273
H 2.024 -3.866 1.581
H 2.934 -2.484 0.968
H 1.093 -3.107 -0.574
H -1.288 -2.867 0.129
H -0.448 -4.083 1.090
H -0.762 -2.491 1.773
H 1.801 -0.724 -0.458
H -1.109 -0.509 0.489
H 0.983 1.469 -0.713
H -2.849 3.742 -1.137
H -1.824 4.942 -1.980
H -1.844 3.244 -2.538

Rotational constants (GHz): 2.756, 0.323, 0.313

## CC(C)/C=C\C=N/S(C)(=O)=O, C7H13NO2S

24
CC(C)/C=C\C=N/S(C)(=O)=O C7H13NO2S
C -3.018 -0.369 1.332
C -2.132 0.541 0.481
C -2.985 1.531 -0.313
C -1.325 -0.293 -0.465
C 0.009 -0.427 -0.552
C 0.938 0.270 0.321
N 2.222 0.202 0.343
S 3.003 -0.801 -0.739
C 4.660 -0.493 -0.244
O 2.825 -0.303 -2.070
O 2.684 -2.165 -0.445
H -3.641 0.224 2.001
H -3.677 -0.962 0.695
H -2.421 -1.055 1.932
H -1.479 1.105 1.146
H -3.650 0.998 -0.994
H -2.364 2.203 -0.903
H -3.599 2.128 0.360
H -1.922 -0.864 -1.171
H 0.423 -1.085 -1.303
H 0.515 0.942 1.060
H 5.288 -1.106 -0.886
H 4.771 -0.782 0.796
H 4.874 0.561 -0.385

Rotational constants (GHz): 2.678, 0.382, 0.376

## c1coc(-c2ccc(-c3ccncc3)cc2)c1, C15H11NO

28
c1coc(-c2ccc(-c3ccncc3)cc2)c1 C15H11NO
C -2.420 0.154 -4.791
C -1.805 1.356 -4.691
O -1.146 1.460 -3.508
C -1.347 0.292 -2.833
C -0.724 0.169 -1.524
C 0.109 1.175 -1.027
C 0.700 1.046 0.221
C 0.485 -0.088 1.006
C 1.115 -0.225 2.333
C 1.306 0.874 3.170
C 1.899 0.690 4.412
N 2.314 -0.492 4.874
C 2.132 -1.541 4.068
C 1.548 -1.463 2.811
C -0.350 -1.092 0.504
C -0.948 -0.965 -0.738
C -2.123 -0.543 -3.580
H -3.010 -0.194 -5.620
H -1.739 2.209 -5.340
H 0.296 2.054 -1.627
H 1.356 1.828 0.580
H 0.974 1.859 2.873
H 2.044 1.535 5.073
H 2.476 -2.495 4.446
H 1.453 -2.353 2.206
H -0.553 -1.968 1.105
H -1.603 -1.747 -1.096
H -2.441 -1.533 -3.307

Rotational constants (GHz): 2.250, 0.183, 0.171